**Conformers, computed (gas phase, atoms numbered as in the SMILES, hydrogens last, ±0.4 kJ/mol)**

COC(=O)[C@@H]1[C@H]2[C@H](CO)[C@@H]12

conformer  shape                                                                     ΔE (kJ/mol)
1          C1-O2-C3-O4 0°; O2-C3-C5-C6 -146°; C6-C7-C8-O9 -155°; C7-C8-O9-H19 56°    0.00
2          C1-O2-C3-O4 0°; O2-C3-C5-C6 -149°; C6-C7-C8-O9 -153°; C7-C8-O9-H19 -173°  3.01
3          C1-O2-C3-O4 0°; O2-C3-C5-C6 34°; C6-C7-C8-O9 88°; C7-C8-O9-H19 -54°       3.81
4          C1-O2-C3-O4 0°; O2-C3-C5-C6 -146°; C6-C7-C8-O9 -35°; C7-C8-O9-H19 179°    4.19

CS(=O)(=O)[C@H]1C=C[C@@H](CF)C=C1

conformer  shape                                 ΔE (kJ/mol)
1          C1-S2-C5-C6 -64°; C7-C8-C9-F10 63°    0.00
2          C1-S2-C5-C6 -65°; C7-C8-C9-F10 -174°  2.96
3          C1-S2-C5-C6 178°; C7-C8-C9-F10 -173°  7.06
4          C1-S2-C5-C6 176°; C7-C8-C9-F10 -64°   8.56
5          C1-S2-C5-C6 62°; C7-C8-C9-F10 62°     22.92